**Geometry and vibrations (computed, isolated molecules, Å, at the energy minimum)**

CC(=O)c1ccc2cccc(F)c2n1, C11H8FNO:

Frequencies (harmonic, cm-1): 48, 78, 128, 141, 167, 198, 273, 291, 325, 427, 441, 472, 486, 529, 548, 581, 583, 595, 669, 704, 726, 770, 824, 863, 875, 908, 909, 967, 987, 1009, 1045, 1066, 1095, 1125, 1151, 1188, 1231, 1281, 1310, 1351, 1356, 1403, 1414, 1463, 1467, 1473, 1509, 1543, 1618, 1640, 1672, 1755, 3059, 3131, 3172, 3185, 3188, 3205, 3219, 3226
Zero-point energy: 103.0 kcal/mol
Entropy at 298.15 K (vibrations below 60 cm^-1 counted as 60): 438.4 J/(mol K)
Rotational constants (GHz): 1.400, 0.498, 0.368

22
C11H8FNO
C 1.7935 0.7714 3.0727
C 1.6183 -0.5655 2.4156
O 2.0875 -1.5892 2.8684
C 0.8221 -0.6172 1.1394
C 0.6293 -1.8679 0.5042
C -0.0928 -1.9080 -0.6546
C -0.6251 -0.7085 -1.1862
C -1.3832 -0.6660 -2.3794
C -1.8720 0.5284 -2.8412
C -1.6298 1.7288 -2.1386
C -0.8993 1.6932 -0.9863
F -0.6681 2.8219 -0.3166
C -0.3703 0.4853 -0.4660
N 0.3473 0.5220 0.6850
H 2.3827 0.6455 3.9750
H 2.2802 1.4627 2.3869
H 0.8208 1.2026 3.3039
H 1.0580 -2.7493 0.9555
H -0.2664 -2.8404 -1.1751
H -1.5698 -1.5856 -2.9164
H -2.4511 0.5620 -3.7525
H -2.0119 2.6740 -2.4937

Fc1cc2ccc(S)cc2o1, C8H5FOS:

Frequencies (harmonic, cm-1): 59, 98, 181, 197, 285, 335, 364, 368, 433, 532, 542, 604, 648, 683, 710, 750, 781, 825, 846, 877, 926, 947, 963, 1003, 1087, 1145, 1167, 1216, 1266, 1308, 1359, 1378, 1460, 1506, 1622, 1665, 1687, 2709, 3190, 3206, 3215, 3285
Zero-point energy: 67.8 kcal/mol
Entropy at 298.15 K (vibrations below 60 cm^-1 counted as 60): 394.9 J/(mol K)
Rotational constants (GHz): 3.017, 0.519, 0.443

16
C8H5FOS
F 2.0485 0.8597 3.3992
C 1.2764 0.5181 2.4011
C 0.1433 -0.2063 2.3664
C -0.2165 -0.2237 0.9677
C -1.2479 -0.7791 0.2090
C -1.2534 -0.5663 -1.1610
C -0.2343 0.1652 -1.7931
S -0.2651 0.4716 -3.5368
C 0.8086 0.7209 -1.0568
C 0.7689 0.5135 0.3078
O 1.7004 0.9758 1.2055
H -0.3535 -0.6573 3.2046
H -2.0348 -1.3550 0.6743
H -2.0591 -0.9651 -1.7609
H -0.6912 -0.7427 -3.8991
H 1.6096 1.2706 -1.5279